## Computed reaction enthalpies from bond strengths (isolated molecules, 298.15 K, bond dissociation enthalpies in kJ/mol, ±1.9 kJ/mol)

Nc1c[nH]c(Cl)n1 + C → CCl + Nc1c[nH]cn1: ΔH 13.9 kJ/mol
  broken: Cl-C in Nc1c[nH]c(Cl)n1 416.0, C-H in C 438.0
  formed: Cl-C in CCl 349.7, C-H in Nc1c[nH]cn1 490.4

Nc1c[nH]c(S)n1 + F → Nc1c[nH]c(F)n1 + S: ΔH 32.9 kJ/mol
  broken: C-S in Nc1c[nH]c(S)n1 385.6, F-H in F 570.3
  formed: C-F in Nc1c[nH]c(F)n1 542.5, S-H in S 380.5

Nc1c[nH]c([N+](=O)[O-])n1 + O → NO + O=[N+]([O-])c1ncc[nH]1: ΔH 196.0 kJ/mol
  broken: N-C in Nc1c[nH]c([N+](=O)[O-])n1 461.2, O-H in O 496.4
  formed: N-O in NO 265.9, C-H in O=[N+]([O-])c1ncc[nH]1 495.7